**Computed effects of one substituent (isolated molecules, 298.15 K, from a machine-learned potential, ±0.5 kcal/mol)**

Bond dissociation enthalpy

substituent,molecule,product,bond dissociation enthalpy (kcal/mol)
dimethylamino,CN(C)c1cnccc1F,CN(C)c1[c]nccc1F + [H],103.7
tert-butyl,CC(C)(C)c1cnccc1F,CC(C)(C)c1[c]nccc1F + [H],106.0
isopropyl,CC(C)c1cnccc1F,CC(C)c1[c]nccc1F + [H],106.7
amino,Nc1cnccc1F,Nc1[c]nccc1F + [H],106.9
phenyl,Fc1ccncc1-c1ccccc1,Fc1ccn[c]c1-c1ccccc1 + [H],107.2
benzyl,Fc1ccncc1Cc1ccccc1,Fc1ccn[c]c1Cc1ccccc1 + [H],107.5
ethyl,CCc1cnccc1F,CCc1[c]nccc1F + [H],107.5
hydroxymethyl,OCc1cnccc1F,OCc1[c]nccc1F + [H],107.5
methyl,Cc1cnccc1F,Cc1[c]nccc1F + [H],107.6
aminomethyl,NCc1cnccc1F,NCc1[c]nccc1F + [H],107.6
mercapto,Fc1ccncc1S,Fc1ccn[c]c1S + [H],107.8
acetyl,CC(=O)c1cnccc1F,CC(=O)c1[c]nccc1F + [H],108.4
methylthio,CSc1cnccc1F,CSc1[c]nccc1F + [H],108.6
bromo,Fc1ccncc1Br,Fc1ccn[c]c1Br + [H],108.7
trifluoromethyl,Fc1ccncc1C(F)(F)F,Fc1ccn[c]c1C(F)(F)F + [H],108.8
methoxycarbonyl,COC(=O)c1cnccc1F,COC(=O)c1[c]nccc1F + [H],108.9
carboxy,O=C(O)c1cnccc1F,O=C(O)c1[c]nccc1F + [H],108.9
cyano,N#Cc1cnccc1F,N#Cc1[c]nccc1F + [H],109.1
formyl,O=Cc1cnccc1F,O=Cc1[c]nccc1F + [H],109.2
nitro,O=[N+]([O-])c1cnccc1F,O=[N+]([O-])c1[c]nccc1F + [H],109.5

Proton affinity

substituent,molecule,product,proton affinity (kcal/mol)
trifluoromethoxy,O=C(O)Cc1cc(OC(F)(F)F)[nH]n1,O=C(O)Cc1cc(OC(F)(F)F)[nH][nH+]1,218.1
carbamoyl,NC(=O)c1cc(CC(=O)O)n[nH]1,NC(=O)c1cc(CC(=O)O)[nH+][nH]1,219.7
H,O=C(O)Cc1cc[nH]n1,O=C(O)Cc1cc[nH][nH+]1,222.4
fluoromethyl,O=C(O)Cc1cc(CF)[nH]n1,O=C(O)Cc1cc(CF)[nH][nH+]1,222.8
dihydroxyboryl,O=C(O)Cc1cc(B(O)O)[nH]n1,O=C(O)Cc1cc(B(O)O)[nH][nH+]1,225.4
4-fluorophenyl,O=C(O)Cc1cc(-c2ccc(F)cc2)[nH]n1,O=C(O)Cc1cc(-c2ccc(F)cc2)[nH][nH+]1,225.7
dimethylphosphino,CP(C)c1cc(CC(=O)O)n[nH]1,CP(C)c1cc(CC(=O)O)[nH+][nH]1,226.2
propargyl,C#CCc1cc(CC(=O)O)n[nH]1,C#CCc1cc(CC(=O)O)[nH+][nH]1,226.5
isopropyl,CC(C)c1cc(CC(=O)O)n[nH]1,CC(C)c1cc(CC(=O)O)[nH+][nH]1,227.8
trimethylsilyl,C[Si](C)(C)c1cc(CC(=O)O)n[nH]1,C[Si](C)(C)c1cc(CC(=O)O)[nH+][nH]1,229.1
amino,Nc1cc(CC(=O)O)n[nH]1,Nc1cc(CC(=O)O)[nH+][nH]1,229.5
aminomethyl,NCc1cc(CC(=O)O)n[nH]1,NCc1cc(CC(=O)O)[nH+][nH]1,229.8
2-hydroxyethyl,O=C(O)Cc1cc(CCO)[nH]n1,O=C(O)Cc1cc(CCO)[nH][nH+]1,231.3

substituent,molecule,product,proton affinity (kcal/mol)
methylsulfonyl,CS(=O)(=O)c1ccncc1C#N,CS(=O)(=O)c1cc[nH+]cc1C#N,203.5
formyl,N#Cc1cnccc1C=O,N#Cc1c[nH+]ccc1C=O,204.5
carbamoyl,N#Cc1cnccc1C(N)=O,N#Cc1c[nH+]ccc1C(N)=O,207.7
acetyl,CC(=O)c1ccncc1C#N,CC(=O)c1cc[nH+]cc1C#N,207.8
bromo,N#Cc1cnccc1Br,N#Cc1c[nH+]ccc1Br,208.0
H,N#Cc1cccnc1,N#Cc1ccc[nH+]c1,208.9
methoxycarbonyl,COC(=O)c1ccncc1C#N,COC(=O)c1cc[nH+]cc1C#N,209.0
acetoxy,CC(=O)Oc1ccncc1C#N,CC(=O)Oc1cc[nH+]cc1C#N,213.0
hydroxy,N#Cc1cnccc1O,N#Cc1c[nH+]ccc1O,213.6
methyl,Cc1ccncc1C#N,Cc1cc[nH+]cc1C#N,213.8
vinyl,C=Cc1ccncc1C#N,C=Cc1cc[nH+]cc1C#N,214.6
ethyl,CCc1ccncc1C#N,CCc1cc[nH+]cc1C#N,214.8
isopropyl,CC(C)c1ccncc1C#N,CC(C)c1cc[nH+]cc1C#N,215.7
phenyl,N#Cc1cnccc1-c1ccccc1,N#Cc1c[nH+]ccc1-c1ccccc1,216.9
benzyl,N#Cc1cnccc1Cc1ccccc1,N#Cc1c[nH+]ccc1Cc1ccccc1,217.0
methylthio,CSc1ccncc1C#N,CSc1cc[nH+]cc1C#N,217.5
methoxy,COc1ccncc1C#N,COc1cc[nH+]cc1C#N,217.7
acetamido,CC(=O)Nc1ccncc1C#N,CC(=O)Nc1cc[nH+]cc1C#N,219.0
amino,N#Cc1cnccc1N,N#Cc1c[nH+]ccc1N,222.6
dimethylamino,CN(C)c1ccncc1C#N,CN(C)c1cc[nH+]cc1C#N,228.3